# Bond lengths and angles (computed, isolated molecules, atoms numbered as in the SMILES, hydrogens last)

## CSc1cc(OC(C)=O)oc1N

bond: length (Å)
C1-S2: 1.811
S2-C3: 1.740
C3:C4: 1.448
C4:C5: 1.343
C5-O6: 1.357
O6-C7: 1.381
C7-C8: 1.494
C7=O9: 1.193
C5:O10: 1.368
O10:C11: 1.354
C11-N12: 1.377
C11:C3: 1.362

angle: value (degrees)
C1-S2-C3: 100.9
S2-C3-C4: 129.5
S2-C3-C11: 124.7
C4-C3-C11: 105.7
C3-C4-C5: 105.3
C4-C5-O6: 132.8
C4-C5-O10: 111.9
O6-C5-O10: 115.3
C5-O6-C7: 115.6
O6-C7-C8: 109.7
O6-C7-O9: 122.9
C8-C7-O9: 127.4
C5-O10-C11: 105.9
O10-C11-N12: 116.3

## CSc1cc([N+](=O)[O-])oc1C

bond: length (Å)
C1-S2: 1.808
S2-C3: 1.749
C3:C4: 1.433
C4:C5: 1.352
C5-N6: 1.430
N6=O7: 1.225
N6-O8: 1.220
C5:O9: 1.347
O9:C10: 1.361
C10-C11: 1.478
C10:C3: 1.369

angle: value (degrees)
C1-S2-C3: 99.8
S2-C3-C4: 127.5
S2-C3-C10: 125.9
C4-C3-C10: 106.6
C3-C4-C5: 104.6
C4-C5-N6: 130.3
C4-C5-O9: 112.7
N6-C5-O9: 117.0
C5-N6-O7: 115.9
C5-N6-O8: 118.0
O7-N6-O8: 126.1
C5-O9-C10: 106.1
O9-C10-C11: 116.8
O9-C10-C3: 110.1

## CSc1oc(C(C)C)cc1NC(C)=O

bond: length (Å)
C1-S2: 1.813
S2-C3: 1.722
C3:O4: 1.375
O4:C5: 1.359
C5-C6: 1.489
C6-C7: 1.528
C6-C8: 1.529
C5:C9: 1.360
C9:C10: 1.429
C10-N11: 1.390
N11-C12: 1.368
C12-C13: 1.509
C12=O14: 1.215
C10:C3: 1.366

angle: value (degrees)
C1-S2-C3: 101.2
S2-C3-O4: 120.4
S2-C3-C10: 130.4
O4-C3-C10: 109.2
C3-O4-C5: 107.1
O4-C5-C6: 116.6
O4-C5-C9: 110.9
C6-C5-C9: 132.5
C5-C6-C7: 111.2
C5-C6-C8: 110.8
C7-C6-C8: 110.8
C5-C9-C10: 105.7
C9-C10-N11: 129.4
C9-C10-C3: 107.1

## CSc1oc(C(F)(F)F)cc1Cl

bond: length (Å)
C1-S2: 1.811
S2-C3: 1.726
C3:O4: 1.372
O4:C5: 1.351
C5-C6: 1.488
C6-F7: 1.334
C6-F8: 1.336
C6-F9: 1.333
C5:C10: 1.353
C10:C11: 1.427
C11-Cl12: 1.703
C11:C3: 1.365

angle: value (degrees)
C1-S2-C3: 99.8
S2-C3-O4: 119.1
S2-C3-C11: 132.1
O4-C3-C11: 108.7
C3-O4-C5: 106.8
O4-C5-C6: 116.4
O4-C5-C10: 112.1
C6-C5-C10: 131.5
C5-C6-F7: 111.9
C5-C6-F8: 111.8
C5-C6-F9: 109.7
F7-C6-F8: 107.1
F7-C6-F9: 108.1
F8-C6-F9: 108.0

## CSc1oc(C=O)cc1OC(C)=O

bond: length (Å)
C1-S2: 1.811
S2-C3: 1.728
C3:O4: 1.362
O4:C5: 1.364
C5-C6: 1.458
C6=O7: 1.211
C5:C8: 1.363
C8:C9: 1.417
C9-O10: 1.369
O10-C11: 1.371
C11-C12: 1.495
C11=O13: 1.196
C9:C3: 1.368

angle: value (degrees)
C1-S2-C3: 99.6
S2-C3-O4: 119.7
S2-C3-C9: 131.3
O4-C3-C9: 108.9
C3-O4-C5: 107.0
O4-C5-C6: 116.5
O4-C5-C8: 111.1
C6-C5-C8: 132.4
C5-C6-O7: 123.1
C5-C8-C9: 104.9
C8-C9-O10: 128.6
C8-C9-C3: 108.1
O10-C9-C3: 123.2
C9-O10-C11: 117.0